Isomers (calculated, gas phase, 298.15 K):

C7H10O2 (±0.19 kcal/mol)

isomer: enthalpy above the lowest of these (kcal/mol)
C#CCC[C@@H](O)[C@@H]1CO1: 0.0
C#CCC[C@@H](O)[C@H]1CO1: 0.7

C7H11NO4 (±0.2 kcal/mol)

COC(=O)/C=N\C(=O)CCCO: 0.0
COC(=O)/C=N/C(=O)CCCO: 2.2

C13H15F3O (±0.3 kcal/mol)

FC(F)(F)O[C@@H]1CC[C@H](Cc2ccccc2)C1: 0.1
FC(F)(F)O[C@@H]1CC[C@@H](Cc2ccccc2)C1: 0.0

C13H14O2 (±0.7 kcal/mol)

CC#CC[C@@H](Cc1ccccc1)C(=O)O: 7.0
C#CCC[C@@H](OC(C)=O)c1ccccc1: 17.2
C=C[C@@H](O/C=C/C=O)c1ccc(C)cc1: 23.5
C#Cc1cccc(C(=O)OCC(C)C)c1: 14.8
O=C(/C=C/C1CC1)COc1ccccc1: 31.5
O=C1OC[C@@H](C2CC2)[C@@H]1c1ccccc1: 0.0
C=CCCC(=O)C(=O)Cc1ccccc1: 7.4
C#C[C@@H](O)CC(=O)Cc1ccc(C)cc1: 29.2